Enthalpies of isomers (calculated, gas phase, 298.15 K)

C14H16N4O4S (±1.4 kJ/mol):

isomer: enthalpy above the lowest of these (kJ/mol)
- CN[C@@H]1CCC[C@H](NC(=O)c2snc3cc([N+](=O)[O-])ccc23)O1: 0
- CN[C@@H]1CCC[C@@H](NC(=O)c2snc3cc([N+](=O)[O-])ccc23)O1: 8

C10H11N5O2 (±1.1 kJ/mol):

- NCc1cc(/C=C/c2conc2C(N)=O)n[nH]1: 0
- NCc1cc(/C=C\c2conc2C(N)=O)n[nH]1: 5

C9H8F3N (±1 kJ/mol):

- Fc1ccc(/C=N/CC(F)F)cc1: 0
- Fc1ccc(/C=N\CC(F)F)cc1: 24

C4H8N2O5S (±2 kJ/mol):

- CS(=O)(=O)CC(=O)NC[N+](=O)[O-]: 0
- CS(=O)(=O)CNC(=O)C[N+](=O)[O-]: 27
- CS(=O)(=O)COC(=N)C[N+](=O)[O-]: 113
- CS(=O)(=O)CC(=O)CN[N+](=O)[O-]: 115

C13H22N2O3 (±1.2 kJ/mol):

- O=C(N[C@@]12CCCC[C@H]1CCOC2)N1CCCO1: 0
- O=C(N[C@@]12CCCC[C@@H]1CCOC2)N1CCCO1: 8

C14H14N4 (±3 kJ/mol):

- C(#CC1NCCCN1)c1cccc2ncncc12: 0
- C(=C\c1nncc2c1CCCC2)/c1cccnn1: 27

C6H8N2O3 (±2 kJ/mol):

- NC(=O)N1C[C@@H](C=O)CC1=O: 0
- COc1cc(CO)nc(O)n1: 94
- C#CCOC(=O)[C@@H](N)C(N)=O: 221
- CN(C)c1cocc1[N+](=O)[O-]: 506

C11H14S (±0.9 kJ/mol):

- CC(C)/C=C/C=C/c1cccs1: 0
- CC(C)/C=C\C=C\c1cccs1: 5
- CC(C)/C=C/C=C\c1cccs1: 12
- CC(C)/C=C\C=C/c1cccs1: 17